Enthalpies of isomers of C7H15BN2O4, calculated (gas phase, 298.15 K, from a machine-learned potential, ±0.6 kcal/mol)

isomer: ΔH relative to the lowest isomer listed (kcal/mol)
O/N=C/[C@@H]1CCOCN[C@@H](B(O)O)C1: 0.0
O/N=C/OB(O)[C@@H]1CCC[C@@H](NO)C1: 24.2